One bond to hydrogen stretched or pressed: calculated positions (Å) and forces (kJ/mol/Å, ±0.9); atoms in the order of the SMILES, hydrogens last

molecule                          bond     relaxed length (Å)  length (Å)  force on H, away from its neighbour (kJ/mol/Å)  energy above the relaxed shape (kJ/mol)
N#CCCC(=O)NCOc1ccccc1             C14–H26  1.080               1.405       -459.6                                          100.3
C=C[C@H](CC(=O)O)OC(=O)Cc1ccccc1  C2–H20   1.084               1.193       -262.4                                          15.7
C[C@H](O)CC(=O)C[C@H]1CO1         C4–H17   1.093               0.961       610.0                                           35.2
C=C[C@H]1CC[C@@H](O)C1=O          C5–H16   1.090               1.199       -251.2                                          15.1
COC[SiH2]CS(C)(=O)=O              C7–H19   1.087               1.001       361.8                                           14.4
O=C(O)C[C@H]1C(=O)OC[C@H]1[SiH3]  C4–H14   1.091               1.199       -249.6                                          14.9
C[S@@](=O)C1=CCC[C@H]1[S@](C)=O   C1–H12   1.088               0.957       623.4                                           35.8

# N#CCCC(=O)NCOc1ccccc1

{"atoms": ["N", "C", "C", "C", "C", "O", "N", "C", "O", "C", "C", "C", "C", "C", "C", "H", "H", "H", "H", "H", "H", "H", "H", "H", "H", "H", "H"],
 "positions": [[-4.049, -4.151, -0.16], [-2.943, -3.825, -0.066], [-1.557, -3.385, 0.069], [-1.478, -2.018, 0.742], [-0.039, -1.553, 0.833], [0.85, -2.062, 0.175], [0.168, -0.517, 1.689], [1.422, 0.177, 1.808], [1.297, 1.545, 1.492], [1.083, 1.897, 0.183], [0.775, 3.241, -0.022], [0.557, 3.71, -1.307], [0.64, 2.845, -2.397], [0.948, 1.511, -2.181], [1.171, 1.022, -0.893], [-1.005, -4.125, 0.647], [-1.093, -3.342, -0.914], [-2.033, -1.281, 0.159], [-1.931, -2.05, 1.733], [-0.618, -0.143, 2.193], [2.143, -0.339, 1.177], [1.762, 0.174, 2.839], [0.717, 3.897, 0.834], [0.322, 4.755, -1.459], [0.467, 3.211, -3.398], [1.038, 0.625, -3.268], [1.406, -0.024, -0.758]],
 "forces": [[6.2, 2.1, 0.9], [-8.7, -3.0, -1.4], [4.2, 1.3, 1.4], [0.9, -1.4, 0.4], [-2.1, -1.1, -1.4], [0.9, 0.2, -0.1], [-2.4, 0.7, 1.3], [1.6, 1.3, 3.1], [0.3, -2.8, -2.3], [-3.0, 13.3, -1.2], [0.7, -4.4, -1.5], [2.3, -3.5, 7.8], [0.3, -15.7, -35.1], [25.1, -247.2, -302.7], [4.0, -29.3, -25.5], [-1.1, 1.0, -1.0], [-0.6, -0.1, 0.3], [-0.4, 0.6, 0.2], [0.0, 0.0, 0.1], [1.7, -0.8, -1.3], [0.1, -0.1, -0.3], [-0.5, -0.3, -1.8], [-0.4, 1.8, 2.6], [0.2, -3.4, -2.4], [0.1, 1.0, 1.7], [-29.5, 289.2, 356.0], [-0.1, 0.9, 2.1]]}

# C=C[C@H](CC(=O)O)OC(=O)Cc1ccccc1

{"atoms": ["C", "C", "C", "C", "C", "O", "O", "O", "C", "O", "C", "C", "C", "C", "C", "C", "C", "H", "H", "H", "H", "H", "H", "H", "H", "H", "H", "H", "H", "H", "H"],
 "positions": [[-1.495, 2.894, -0.672], [-1.259, 1.663, -1.118], [0.06, 1.232, -1.675], [-0.086, 0.584, -3.033], [1.244, 0.23, -3.642], [2.304, 0.708, -3.341], [1.107, -0.692, -4.617], [0.63, 0.21, -0.827], [1.29, 0.658, 0.259], [1.459, 1.82, 0.516], [1.736, -0.497, 1.121], [0.564, -1.03, 1.91], [0.041, -0.287, 2.968], [-1.053, -0.755, 3.684], [-1.639, -1.971, 3.347], [-1.126, -2.714, 2.29], [-0.031, -2.242, 1.573], [-2.462, 3.173, -0.28], [-0.717, 3.646, -0.678], [-2.109, 0.827, -1.077], [0.754, 2.07, -1.717], [-0.584, 1.276, -3.715], [-0.705, -0.309, -2.973], [1.991, -0.839, -4.978], [2.512, -0.123, 1.785], [2.148, -1.279, 0.486], [0.494, 0.662, 3.226], [-1.448, -0.173, 4.504], [-2.488, -2.338, 3.906], [-1.576, -3.66, 2.023], [0.366, -2.82, 0.75]],
 "forces": [[-9.4, -6.1, 1.3], [-173.1, -166.4, 9.2], [-6.9, -8.1, 0.9], [2.0, -0.5, -3.7], [-4.9, -1.4, -1.0], [2.8, 1.4, 0.6], [3.0, 0.3, 0.7], [1.2, -0.5, -0.1], [-0.7, -1.3, 0.7], [0.7, 1.2, -0.6], [0.4, 0.0, -1.0], [0.5, 3.1, 0.3], [3.0, 0.9, -1.3], [-2.0, -1.7, 0.7], [0.0, -2.3, -2.3], [-1.0, 0.8, 2.3], [-1.2, -2.5, 1.2], [0.9, 0.5, -0.3], [0.8, -3.2, -1.0], [187.7, 183.2, -9.1], [-2.5, 0.2, 1.0], [-0.3, -0.4, 0.4], [0.4, 0.4, 0.8], [-1.6, 0.6, 0.5], [-0.4, -0.6, -0.5], [-0.1, 0.5, 0.9], [0.1, -0.3, -0.1], [-0.2, 1.0, 0.8], [0.5, 0.6, -0.3], [0.0, 0.6, 0.1], [0.3, -0.2, -1.4]]}

# C[C@H](O)CC(=O)C[C@H]1CO1

{"atoms": ["C", "C", "O", "C", "C", "O", "C", "C", "C", "O", "H", "H", "H", "H", "H", "H", "H", "H", "H", "H", "H", "H"],
 "positions": [[-2.455, -1.578, 1.248], [-1.288, -0.623, 1.332], [-1.642, 0.394, 2.255], [-0.958, -0.028, -0.028], [0.212, 0.919, -0.005], [0.729, 1.296, 1.029], [0.75, 1.38, -1.344], [1.923, 0.528, -1.768], [2.912, 0.023, -0.823], [1.89, -0.84, -1.349], [-3.341, -1.051, 0.894], [-2.236, -2.397, 0.563], [-2.671, -1.989, 2.23], [-0.403, -1.158, 1.694], [-0.864, 0.953, 2.346], [-1.824, 0.524, -0.411], [-0.758, -0.717, -0.668], [1.071, 2.418, -1.257], [-0.032, 1.314, -2.102], [2.235, 0.66, -2.798], [3.911, -0.197, -1.177], [2.81, 0.261, 0.227]],
 "forces": [[-1.4, -1.4, -3.9], [1.2, 12.2, 4.3], [1.6, -1.4, 3.0], [-121.3, 415.3, 383.3], [-2.4, 9.1, 8.2], [2.7, 1.7, 0.5], [-0.2, -2.5, -1.0], [1.0, -0.5, -1.5], [0.8, 1.1, 0.2], [-2.0, 1.2, 0.4], [-0.1, -0.2, 0.2], [-0.3, 0.6, 1.0], [0.1, -0.7, 1.3], [-0.8, 0.3, -0.1], [-1.8, -1.2, -0.5], [0.0, 6.0, 7.2], [124.2, -439.1, -404.8], [-0.8, -0.3, 0.1], [1.3, 0.7, 0.7], [-0.5, -0.2, 1.7], [-1.2, -0.3, 0.5], [-0.1, -0.5, -0.8]]}

# C=C[C@H]1CC[C@@H](O)C1=O

{"atoms": ["C", "C", "C", "C", "C", "C", "O", "C", "O", "H", "H", "H", "H", "H", "H", "H", "H", "H", "H"],
 "positions": [[-1.143, -1.125, 2.008], [-0.858, 0.131, 1.671], [0.315, 0.589, 0.844], [1.217, -0.511, 0.269], [0.63, -0.821, -1.116], [0.308, 0.569, -1.64], [-0.579, 0.62, -2.72], [-0.243, 1.265, -0.408], [-1.063, 2.15, -0.454], [-0.524, -1.961, 1.716], [-2.022, -1.346, 2.596], [-1.526, 0.928, 1.976], [0.87, 1.332, 1.42], [2.231, -0.124, 0.156], [1.28, -1.387, 0.91], [-0.39, -1.444, -1.017], [1.314, -1.368, -1.759], [1.254, 1.076, -1.886], [-1.162, 1.373, -2.558]],
 "forces": [[0.2, -0.3, 0.7], [0.6, -0.7, -0.3], [-2.5, -1.2, -1.8], [-7.0, -6.8, 3.9], [-189.0, -112.6, 21.8], [-12.4, -5.6, 1.8], [0.8, 2.0, -0.3], [-2.4, 3.2, -0.1], [3.0, -3.5, -0.1], [-0.6, 0.2, 0.1], [0.4, -0.1, -0.3], [-0.2, 0.7, 0.1], [1.5, 1.4, 0.8], [0.1, 0.0, -2.5], [0.3, 1.8, -1.2], [212.9, 131.5, -22.1], [-7.3, -6.8, -0.3], [0.9, -2.6, -0.2], [0.8, -0.3, -0.2]]}

# COC[SiH2]CS(C)(=O)=O

{"atoms": ["C", "O", "C", "Si", "C", "S", "C", "O", "O", "H", "H", "H", "H", "H", "H", "H", "H", "H", "H", "H", "H"],
 "positions": [[-0.548, -2.825, 1.464], [0.236, -1.668, 1.265], [0.923, -1.708, 0.021], [1.823, -0.072, -0.15], [0.573, 1.31, 0.178], [-0.412, 1.627, -1.245], [-1.761, 2.598, -0.647], [-0.944, 0.37, -1.694], [0.346, 2.44, -2.149], [-1.296, -2.928, 0.673], [-1.047, -2.72, 2.424], [0.077, -3.723, 1.477], [0.216, -1.829, -0.806], [1.622, -2.554, -0.007], [2.421, 0.065, -1.489], [2.866, 0.054, 0.885], [1.057, 2.242, 0.468], [-0.082, 0.961, 0.978], [-2.327, 2.807, -1.446], [-1.373, 3.515, -0.21], [-2.326, 2.019, 0.078]],
 "forces": [[-0.5, 1.1, -1.4], [-1.0, -0.9, -0.2], [0.5, -1.7, 1.5], [1.0, -0.4, -1.5], [1.0, -1.4, -0.3], [6.7, 0.8, 10.3], [192.1, -69.8, 276.8], [-2.9, -2.5, -1.7], [-0.2, 0.9, -2.1], [0.7, 0.0, 0.5], [0.3, -0.1, 0.1], [0.5, -0.1, 0.0], [-0.4, 0.3, -0.3], [-0.8, 1.5, 0.0], [0.2, -0.2, 0.0], [0.1, 0.3, 0.5], [-0.4, 0.5, -0.3], [-0.2, 0.0, 0.0], [-204.6, 75.4, -288.7], [2.8, -3.6, 3.6], [5.0, -0.1, 3.1]]}

# O=C(O)C[C@H]1C(=O)OC[C@H]1[SiH3]

{"atoms": ["O", "C", "O", "C", "C", "C", "O", "O", "C", "C", "Si", "H", "H", "H", "H", "H", "H", "H", "H", "H", "H"],
 "positions": [[0.942, -2.476, -0.396], [0.709, -2.111, 0.727], [1.297, -2.654, 1.808], [-0.254, -1.025, 1.111], [-0.835, -0.326, -0.101], [-1.9, 0.679, 0.3], [-2.646, 0.62, 1.234], [-1.904, 1.707, -0.578], [-0.915, 1.486, -1.598], [0.097, 0.509, -0.987], [1.483, 1.414, -0.085], [1.889, -3.344, 1.481], [-1.056, -1.465, 1.705], [0.307, -0.26, 1.844], [-1.336, -1.072, -0.726], [-0.51, 2.46, -1.866], [-1.413, 1.059, -2.47], [0.553, -0.109, -1.761], [2.453, 0.454, 0.477], [2.162, 2.288, -1.062], [0.929, 2.237, 1.009]],
 "forces": [[-2.5, 1.2, -1.9], [7.7, 5.4, 8.7], [1.4, -2.5, -0.3], [102.7, 145.2, 130.4], [6.6, 3.8, 7.7], [-6.1, 0.6, 5.8], [3.8, 0.1, -5.1], [-0.3, -0.6, 1.0], [0.7, 2.8, -2.8], [1.6, -1.9, -4.7], [0.2, 0.3, 0.1], [-2.0, 1.3, 0.2], [3.5, 6.3, 6.9], [-117.0, -160.5, -151.2], [0.0, -1.7, 1.2], [-0.2, -1.8, 0.7], [0.4, -0.2, 0.7], [-1.1, 1.7, 2.2], [0.9, 0.0, 0.0], [-0.6, -0.4, 0.4], [0.2, 0.5, 0.1]]}

# C[S@@](=O)C1=CCC[C@H]1[S@](C)=O

{"atoms": ["C", "S", "O", "C", "C", "C", "C", "C", "S", "C", "O", "H", "H", "H", "H", "H", "H", "H", "H", "H", "H", "H", "H"],
 "positions": [[-0.336, -2.943, -0.975], [1.024, -1.787, -1.159], [0.785, -1.07, -2.439], [0.567, -0.674, 0.141], [1.485, -0.191, 0.985], [0.915, 0.842, 1.908], [-0.596, 0.836, 1.591], [-0.778, -0.033, 0.329], [-1.384, 0.962, -1.11], [0.101, 1.927, -1.405], [-2.376, 1.895, -0.517], [-1.156, -2.488, -1.166], [-0.173, -3.732, -1.703], [-0.329, -3.352, 0.035], [2.523, -0.492, 0.981], [1.379, 1.812, 1.719], [1.116, 0.602, 2.953], [-1.153, 0.39, 2.412], [-1.014, 1.829, 1.429], [-1.582, -0.76, 0.45], [0.863, 1.281, -1.836], [0.427, 2.394, -0.477], [-0.195, 2.692, -2.119]],
 "forces": [[510.1, -289.4, 120.1], [12.4, 0.2, 2.1], [-2.7, -1.8, 0.7], [-3.3, -1.9, -4.0], [1.2, -0.6, 1.4], [0.4, 1.5, 1.2], [-1.6, -0.9, -0.4], [0.6, 0.1, 1.1], [1.7, -0.7, -1.9], [-0.2, -1.2, 0.5], [-0.7, 0.9, 1.1], [-533.0, 299.7, -121.5], [8.2, -4.0, 2.4], [6.9, -3.1, -1.9], [1.0, 0.2, 0.0], [0.2, 0.4, -0.4], [-0.2, -0.2, 0.1], [-0.5, 0.4, 0.2], [0.5, -0.5, 0.5], [-0.2, -0.2, -0.6], [-0.2, 0.3, 0.1], [-0.1, 0.8, -0.8], [-0.4, 0.0, 0.4]]}